## Computed isomers (gas phase, 298.15 K, from a machine-learned potential, ±0.011 eV)

### C7H11NO4

| isomer | ΔH relative to the lowest isomer listed (eV) |
| --- | --- |
| CC(=O)O[C@@H]1C[C@@H](C(N)=O)CO1 | 0.000 |
| CC(=O)O[C@@H]1C[C@H](C(N)=O)CO1 | 0.001 |

### C14H19BrN2S

| isomer | ΔH relative to the lowest isomer listed (eV) |
| --- | --- |
| Brc1ccc(S[C@@]23CCCCC[C@@H]2NCC3)cn1 | 0.000 |
| Brc1ccc(S[C@@]23CCCCC[C@H]2NCC3)cn1 | 0.056 |

### C11H9N9O3

| isomer | ΔH relative to the lowest isomer listed (eV) |
| --- | --- |
| O=C(Cc1[nH]nnc1[C@@H](/C=N/O)c1conn1)c1nccnn1 | 0.000 |
| O=C(Cc1[nH]nnc1[C@@H](/C=N\O)c1conn1)c1nccnn1 | 0.019 |

### C14H15N

| isomer | ΔH relative to the lowest isomer listed (eV) |
| --- | --- |
| C#C/C=C\N[C@@H](C=C)c1ccc(C)cc1 | 0.000 |
| C#C/C=C/N[C@@H](C=C)c1ccc(C)cc1 | 0.064 |